## Heats of reaction (calculated, isolated molecules, 298.15 K, ±0.9 kcal/mol)

{"reaction": "CS(=O)(=O)c1oc2cc([N+](=O)[O-])ccc2c1[N+](=O)[O-] + O ⇌ CS(=O)(=O)c1cc2ccc([N+](=O)[O-])cc2o1 + O[N+](=O)[O-]", "type": "reverse of the nitration of the aromatic ring with nitric acid", "delta_h_kcal_per_mol": 19.1}
{"reaction": "CS(=O)(=O)c1cc2cc(Cl)c([N+](=O)[O-])cc2o1 + Cl ⇌ CS(=O)(=O)c1cc2ccc([N+](=O)[O-])cc2o1 + ClCl", "type": "reverse of the chlorination of the aromatic ring", "delta_h_kcal_per_mol": 20.8}
{"reaction": "CS(=O)(=O)c1cc(Cl)c2cc(Br)oc2c1 + Cl ⇌ CS(=O)(=O)c1ccc2cc(Br)oc2c1 + ClCl", "type": "reverse of the chlorination of the aromatic ring", "delta_h_kcal_per_mol": 28.4}
{"reaction": "CS(=O)(=O)c1ccc2c([N+](=O)[O-])c(Br)oc2c1 + O ⇌ CS(=O)(=O)c1ccc2cc(Br)oc2c1 + O[N+](=O)[O-]", "type": "reverse of the nitration of the aromatic ring with nitric acid", "delta_h_kcal_per_mol": 23.4}
{"reaction": "CS(=O)(=O)c1cc(Cl)c2cc(C(F)(F)F)oc2c1 + Cl ⇌ CS(=O)(=O)c1ccc2cc(C(F)(F)F)oc2c1 + ClCl", "type": "reverse of the chlorination of the aromatic ring", "delta_h_kcal_per_mol": 28.2}
{"reaction": "CS(=O)(=O)c1cc([N+](=O)[O-])c2cc(C(F)(F)F)oc2c1 + O ⇌ CS(=O)(=O)c1ccc2cc(C(F)(F)F)oc2c1 + O[N+](=O)[O-]", "type": "reverse of the nitration of the aromatic ring with nitric acid", "delta_h_kcal_per_mol": 27.0}